**Deprotonation enthalpy by substituent (calculated, isolated molecules, 298.15 K, ±0.02 eV)**

substituent	molecule	product	deprotonation enthalpy (eV)
carboxy	O=CCS(=O)(=O)NCC(=O)O	O=CCS(=O)(=O)[N-]CC(=O)O	14.001
trifluoromethyl	O=CCS(=O)(=O)NCC(F)(F)F	O=CCS(=O)(=O)[N-]CC(F)(F)F	14.214
mercapto	O=CCS(=O)(=O)NCS	O=CCS(=O)(=O)[N-]CS	14.376
hydroxymethyl	O=CCS(=O)(=O)NCCO	O=CCS(=O)(=O)[N-]CCO	14.430
cyclopropyl	O=CCS(=O)(=O)NCC1CC1	O=CCS(=O)(=O)[N-]CC1CC1	14.650
ethyl	CCCNS(=O)(=O)CC=O	CCC[N-]S(=O)(=O)CC=O	14.654
methyl	CCNS(=O)(=O)CC=O	CC[N-]S(=O)(=O)CC=O	14.681
H	CNS(=O)(=O)CC=O	C[N-]S(=O)(=O)CC=O	14.708